# Tautomers (calculated, gas phase, 298.15 K, ±0.4 kcal/mol)

{"tautomer_a": "O=[N+]([O-])C=CC1CCC1", "tautomer_b": "[O-][N+](O)=C=CC1CCC1", "delta_h_a_to_b_kcal_per_mol": 38.0, "delta_g_a_to_b_kcal_per_mol": 37.3}
{"tautomer_a": "CC(=O)C=CC(C)C", "tautomer_b": "CC(C)=CC=C(C)O", "delta_h_a_to_b_kcal_per_mol": 6.4, "delta_g_a_to_b_kcal_per_mol": 6.2}
{"tautomer_a": "CC(=O)C=CC(C)C", "tautomer_b": "CC(=O)CC=C(C)C", "delta_h_a_to_b_kcal_per_mol": 0.8, "delta_g_a_to_b_kcal_per_mol": 0.2}
{"tautomer_a": "CC(=O)C=CC(C)C", "tautomer_b": "C=C(O)CC=C(C)C", "delta_h_a_to_b_kcal_per_mol": 12.2, "delta_g_a_to_b_kcal_per_mol": 12.2}
{"tautomer_a": "CC(=O)C=CC(C)C", "tautomer_b": "C=C(O)C=CC(C)C", "delta_h_a_to_b_kcal_per_mol": 10.6, "delta_g_a_to_b_kcal_per_mol": 11.1}
{"tautomer_a": "O=C1OCC1B(O)O", "tautomer_b": "OB(O)C1=C(O)OC1", "delta_h_a_to_b_kcal_per_mol": 24.7, "delta_g_a_to_b_kcal_per_mol": 24.5}
{"tautomer_a": "CC(C=O)OC(F)(F)F", "tautomer_b": "CC(=CO)OC(F)(F)F", "delta_h_a_to_b_kcal_per_mol": 6.3, "delta_g_a_to_b_kcal_per_mol": 6.8}
{"tautomer_a": "C=CC=C(SC)C(=O)S", "tautomer_b": "C=CC=C(SC)C(O)=S", "delta_h_a_to_b_kcal_per_mol": 5.1, "delta_g_a_to_b_kcal_per_mol": 5.3}
{"tautomer_a": "OB(O)c1nnn[nH]1", "tautomer_b": "OB(O)c1nn[nH]n1", "delta_h_a_to_b_kcal_per_mol": 7.6, "delta_g_a_to_b_kcal_per_mol": 7.5}
{"tautomer_a": "NC(=O)c1cc(N)no1", "tautomer_b": "N=C(O)c1cc(N)no1", "delta_h_a_to_b_kcal_per_mol": 12.3, "delta_g_a_to_b_kcal_per_mol": 12.7}
{"tautomer_a": "NC(=O)c1cc(N)no1", "tautomer_b": "N=c1cc(C(N)=O)o[nH]1", "delta_h_a_to_b_kcal_per_mol": 20.8, "delta_g_a_to_b_kcal_per_mol": 20.9}
{"tautomer_a": "NC(=O)c1cc(N)no1", "tautomer_b": "N=C(O)c1cc(=N)[nH]o1", "delta_h_a_to_b_kcal_per_mol": 32.6, "delta_g_a_to_b_kcal_per_mol": 33.2}
{"tautomer_a": "CSCC=CC(N)=O", "tautomer_b": "CSCC=CC(=N)O", "delta_h_a_to_b_kcal_per_mol": 10.6, "delta_g_a_to_b_kcal_per_mol": 11.3}